## Computed conformers (gas phase, atoms numbered as in the SMILES, hydrogens last, ±0.4 kJ/mol)

### CO[C@@H](O)C[C@@]1(OC(F)(F)F)CCCCCCN1

{"conformer": "1", "shape": "C1-O2-C3-O4 -61°; O2-C3-O4-H23 -62°; O2-C3-C5-C6 67°; C3-C5-C6-O7 52°; C5-C6-O7-C8 81°; hydrogen bond N18-H···O2 2.10 Å", "delta_e_kj_per_mol": 0.0}
{"conformer": "2", "shape": "C1-O2-C3-O4 62°; O2-C3-O4-H23 139°; O2-C3-C5-C6 -174°; C3-C5-C6-O7 -178°; C5-C6-O7-C8 44°; hydrogen bond O4-H···N18 1.92 Å", "delta_e_kj_per_mol": 9.3}
{"conformer": "3", "shape": "C1-O2-C3-O4 -57°; O2-C3-O4-H23 -58°; O2-C3-C5-C6 60°; C3-C5-C6-O7 -67°; C5-C6-O7-C8 -88°", "delta_e_kj_per_mol": 10.4}
{"conformer": "4", "shape": "C1-O2-C3-O4 -62°; O2-C3-O4-H23 83°; O2-C3-C5-C6 159°; C3-C5-C6-O7 -44°; C5-C6-O7-C8 -80°", "delta_e_kj_per_mol": 16.8}
{"conformer": "5", "shape": "C1-O2-C3-O4 -62°; O2-C3-O4-H23 -55°; O2-C3-C5-C6 65°; C3-C5-C6-O7 -73°; C5-C6-O7-C8 138°", "delta_e_kj_per_mol": 18.8}

### CO[C@@H](O)C[C@]1(OC(F)(F)F)CCCCCCN1

{"conformer": "1", "shape": "C1-O2-C3-O4 68°; O2-C3-O4-H23 -89°; O2-C3-C5-C6 175°; C3-C5-C6-O7 -41°; C5-C6-O7-C8 -79°; hydrogen bond N18-H···O4 2.06 Å", "delta_e_kj_per_mol": 0.0}
{"conformer": "2", "shape": "C1-O2-C3-O4 71°; O2-C3-O4-H23 63°; O2-C3-C5-C6 78°; C3-C5-C6-O7 -174°; C5-C6-O7-C8 -48°", "delta_e_kj_per_mol": 10.4}
{"conformer": "3", "shape": "C1-O2-C3-O4 154°; O2-C3-O4-H23 92°; O2-C3-C5-C6 -68°; C3-C5-C6-O7 -176°; C5-C6-O7-C8 -87°; hydrogen bond O4-H···N18 1.98 Å", "delta_e_kj_per_mol": 15.3}
{"conformer": "4", "shape": "C1-O2-C3-O4 62°; O2-C3-O4-H23 -89°; O2-C3-C5-C6 -56°; C3-C5-C6-O7 -48°; C5-C6-O7-C8 -79°; hydrogen bond N18-H···O2 1.99 Å", "delta_e_kj_per_mol": 15.7}

### NN/C(=N\O)c1ccc(F)cc1

{"conformer": "1", "shape": "H13-N1-N2-C3 33°; N1-N2-C3-N4 -140°; C3-N4-O5-H16 -179°; N2-C3-C6-C7 -144°", "delta_e_kj_per_mol": 0.0}
{"conformer": "2", "shape": "H13-N1-N2-C3 -92°; N1-N2-C3-N4 144°; C3-N4-O5-H16 180°; N2-C3-C6-C7 -32°", "delta_e_kj_per_mol": 2.1}
{"conformer": "3", "shape": "H13-N1-N2-C3 35°; N1-N2-C3-N4 44°; C3-N4-O5-H16 177°; N2-C3-C6-C7 38°", "delta_e_kj_per_mol": 9.5}
{"conformer": "4", "shape": "H13-N1-N2-C3 -35°; N1-N2-C3-N4 -29°; C3-N4-O5-H16 -176°; N2-C3-C6-C7 33°", "delta_e_kj_per_mol": 13.7}

### CS(=O)(=O)CCCB(O)O

{"conformer": "1", "shape": "C1-S2-C5-C6 175°; S2-C5-C6-C7 -132°; C5-C6-C7-B8 66°; C6-C7-B8-O9 5°; C7-B8-O9-H20 -1°; hydrogen bond O9-H···O4 1.89 Å", "delta_e_kj_per_mol": 0.0}
{"conformer": "2", "shape": "C1-S2-C5-C6 -69°; S2-C5-C6-C7 178°; C5-C6-C7-B8 -69°; C6-C7-B8-O9 -9°; C7-B8-O9-H20 -178°", "delta_e_kj_per_mol": 6.9}
{"conformer": "3", "shape": "C1-S2-C5-C6 67°; S2-C5-C6-C7 -180°; C5-C6-C7-B8 68°; C6-C7-B8-O9 10°; C7-B8-O9-H20 178°", "delta_e_kj_per_mol": 18.3}
{"conformer": "4", "shape": "C1-S2-C5-C6 -63°; S2-C5-C6-C7 -172°; C5-C6-C7-B8 -178°; C6-C7-B8-O9 10°; C7-B8-O9-H20 180°", "delta_e_kj_per_mol": 20.1}
{"conformer": "5", "shape": "C1-S2-C5-C6 61°; S2-C5-C6-C7 170°; C5-C6-C7-B8 -69°; C6-C7-B8-O9 107°; C7-B8-O9-H20 -179°", "delta_e_kj_per_mol": 24.2}